**Conformers of O=C(O)[C@@H](NF)c1ccc(C(F)(F)F)cc1 (computed, isolated molecules, atoms numbered as in the SMILES, hydrogens last, from a machine-learned potential, ±0.4 kJ/mol)**

{"conformer": "1", "shape": "O1-C2-O3-H17 -1°; O1-C2-C4-N5 -34°; C2-C4-N5-F6 -60°; C2-C4-C7-C8 -47°; C9-C10-C11-F12 31°", "relative_energy_kj_per_mol": 0.00}
{"conformer": "2", "shape": "O1-C2-O3-H17 0°; O1-C2-C4-N5 17°; C2-C4-N5-F6 -156°; C2-C4-C7-C8 96°; C9-C10-C11-F12 96°", "relative_energy_kj_per_mol": 6.51}
{"conformer": "3", "shape": "O1-C2-O3-H17 -1°; O1-C2-C4-N5 -36°; C2-C4-N5-F6 172°; C2-C4-C7-C8 -50°; C9-C10-C11-F12 -31°", "relative_energy_kj_per_mol": 6.87}
{"conformer": "4", "shape": "O1-C2-O3-H17 0°; O1-C2-C4-N5 21°; C2-C4-N5-F6 66°; C2-C4-C7-C8 133°; C9-C10-C11-F12 -152°", "relative_energy_kj_per_mol": 9.77}
{"conformer": "5", "shape": "O1-C2-O3-H17 1°; O1-C2-C4-N5 -137°; C2-C4-N5-F6 -165°; C2-C4-C7-C8 99°; C9-C10-C11-F12 93°", "relative_energy_kj_per_mol": 12.24}